# Reaction enthalpies from bond strengths, computed (gas phase, 298.15 K, bond dissociation enthalpies in kJ/mol, ±2 kJ/mol)

FC(F)(F)CCc1cccc(Cl)c1 + O -> OC(CC(F)(F)F)c1cccc(Cl)c1 + [H][H]; broken C-H in FC(F)(F)CCc1cccc(Cl)c1 373, O-H in O 496; formed C-O in OC(CC(F)(F)F)c1cccc(Cl)c1 349, H-H in [H][H] 435; ΔH 869 - 784 = 85 kJ/mol